Conformers, computed (isolated molecules, atoms numbered as in the SMILES, hydrogens last, ±0.004 eV)

CC[C@H](Cl)CCC(C)=O

conformer	shape	ΔE (eV)
1	C1-C2-C3-Cl4 -63°; C2-C3-C5-C6 -176°; C3-C5-C6-C7 67°; C5-C6-C7-C8 -173°	0.000
2	C1-C2-C3-Cl4 -173°; C2-C3-C5-C6 -178°; C3-C5-C6-C7 66°; C5-C6-C7-C8 -171°	0.027
3	C1-C2-C3-Cl4 -63°; C2-C3-C5-C6 -177°; C3-C5-C6-C7 175°; C5-C6-C7-C8 177°	0.041
4	C1-C2-C3-Cl4 -64°; C2-C3-C5-C6 56°; C3-C5-C6-C7 -87°; C5-C6-C7-C8 167°	0.061
5	C1-C2-C3-Cl4 -173°; C2-C3-C5-C6 -179°; C3-C5-C6-C7 175°; C5-C6-C7-C8 177°	0.066

C=CC(=O)CCC(=O)C1CC1

conformer	shape	ΔE (eV)
1	C1-C2-C3-O4 -178°; C2-C3-C5-C6 172°; C3-C5-C6-C7 -69°; C5-C6-C7-O8 -11°; C6-C7-C9-C10 -143°	0.000
2	C1-C2-C3-O4 -2°; C2-C3-C5-C6 -170°; C3-C5-C6-C7 69°; C5-C6-C7-O8 10°; C6-C7-C9-C10 -152°	0.013
3	C1-C2-C3-O4 180°; C2-C3-C5-C6 180°; C3-C5-C6-C7 -180°; C5-C6-C7-O8 0°; C6-C7-C9-C10 147°	0.017
4	C1-C2-C3-O4 0°; C2-C3-C5-C6 180°; C3-C5-C6-C7 -180°; C5-C6-C7-O8 0°; C6-C7-C9-C10 147°	0.035